# Enthalpies of isomers, calculated (gas phase, 298.15 K)

## C9H7ClN2O2 (±0.03 eV)

isomer	enthalpy above the lowest of these (eV)
O=[N+]([O-])c1ccc(/C=C/C=N/Cl)cc1	4.864
N#Cc1ccc([C@@H](NCl)C(=O)O)cc1	1.424
O=C1NC(=O)[C@@H](c2ccncc2)[C@@H]1Cl	0.000

## C5H8O4 (±0.008 eV)

isomer	enthalpy above the lowest of these (eV)
O=C(O)[C@@H](O)C[C@@H]1CO1	0.002
O=C(O)[C@@H](O)C[C@H]1CO1	0.000